Isomers of C10H13BrO2 (calculated, isolated molecules, 298.15 K, from a machine-learned potential, ±0.6 kcal/mol)

isomer,ΔH relative to the lowest isomer listed (kcal/mol)
COC(CBr)(OC)c1ccccc1,0.0
COc1ccc(C[C@@H](Br)OC)cc1,0.5